Distorted molecules: calculated positions (Å) and forces (eV/Å, ±0.009); atoms in the order of the SMILES, hydrogens last

O/C(=C/Br)CC1CCC1

Energy above the relaxed shape: 7.965 eV

atom x y z Fx Fy Fz
O1 -0.132 -2.347 -0.962 4.053 -6.231 -2.461
C2 0.281 -1.906 0.215 -0.839 1.107 3.642
C3 1.233 -2.287 1.164 -2.192 -1.956 -5.302
Br4 1.814 -1.551 2.694 0.110 0.677 1.105
C5 -0.752 -0.900 0.450 -1.096 2.496 3.553
C6 -0.576 0.199 -0.448 3.214 6.636 -1.308
C7 -1.058 1.753 -0.326 -18.126 -8.457 5.369
C8 -0.019 2.357 -0.674 9.503 4.684 10.772
C9 0.772 1.229 -0.002 4.034 -4.422 -6.507
H10 0.490 -3.219 -1.226 -2.368 3.251 0.668
H11 1.609 -3.250 0.806 0.961 0.245 0.762
H12 -1.828 -1.073 0.223 0.597 -1.614 1.050
H13 -0.540 -0.468 1.510 -1.120 -0.731 -1.490
H14 -0.596 0.044 -1.579 0.530 -0.392 1.626
H15 -2.139 1.887 -0.771 1.800 0.269 -0.145
H16 -1.458 1.893 0.803 1.515 -0.303 -1.964
H17 0.108 3.268 -0.002 0.040 -0.387 -0.955
H18 0.135 2.687 -1.489 2.442 3.132 -11.075
H19 1.358 1.174 0.929 -1.034 0.381 -0.189
H20 1.721 0.729 -0.966 -2.023 1.617 2.848

C=C(C)C/C=C/C(F)(F)F

Energy above the relaxed shape: 8.012 eV

atom x y z Fx Fy Fz
C1 2.148 1.561 0.682 7.860 4.117 6.154
C2 1.165 1.457 -0.025 -10.637 -4.743 6.164
C3 0.926 1.072 -1.240 0.050 6.451 -10.848
C4 -0.238 0.945 0.824 11.782 -6.788 7.199
C5 -0.545 -0.492 0.705 1.552 -3.757 -1.093
C6 -1.632 -1.044 0.061 10.859 -7.949 6.693
C7 -1.681 -2.654 -0.031 -4.079 5.744 -3.072
F8 -1.738 -2.891 -1.489 0.002 -0.548 3.581
F9 -0.654 -3.193 0.479 -0.202 -1.880 0.512
F10 -3.027 -2.956 0.516 3.817 -0.698 -1.254
H11 2.966 2.109 0.174 0.579 -1.092 0.563
H12 2.077 1.673 1.825 0.319 -0.265 -2.024
H13 0.125 1.805 -1.811 1.242 -1.343 1.553
H14 1.836 1.543 -1.718 -0.224 -0.445 -0.764
H15 0.802 0.297 -1.873 -0.481 -3.960 -0.196
H16 -0.883 1.399 0.468 -11.057 8.041 -5.613
H17 -0.150 1.087 1.961 0.064 0.446 -1.640
H18 0.376 -1.311 1.027 -2.836 2.573 -0.597
H19 -2.257 -0.559 -0.350 -8.610 6.093 -5.318

C=CC[C@H]1N[C@@H]1c1ccc(N)cc1

Energy above the relaxed shape: 11.134 eV

atom x y z Fx Fy Fz
C1 -1.490 0.755 -2.786 1.993 8.374 0.229
C2 -1.086 2.247 -2.740 2.823 -15.147 12.185
C3 -0.124 2.817 -1.795 5.702 -8.291 -5.534
C4 0.507 1.751 -0.897 5.762 -2.031 -8.309
N5 1.465 1.922 0.221 -1.305 5.922 0.405
C6 0.151 1.163 0.227 -4.829 6.773 7.199
C7 0.318 0.007 0.907 -3.819 -5.425 0.299
C8 1.389 -0.790 0.786 6.435 1.529 -0.289
C9 1.464 -2.032 1.270 0.923 -3.200 2.739
C10 0.267 -2.649 1.865 3.518 -5.467 -0.553
N11 0.199 -4.094 2.286 18.756 6.268 -9.535
C12 -0.913 -2.139 1.654 1.436 7.218 -1.527
C13 -0.816 -0.724 1.260 -0.427 -2.275 0.776
H14 -1.181 0.152 -2.044 1.317 -2.006 2.414
H15 -2.389 0.504 -3.206 -1.694 -0.494 -1.886
H16 -1.385 2.641 -3.432 -5.880 8.583 -12.921
H17 -0.464 3.582 -1.403 -2.899 7.440 4.202
H18 0.706 3.047 -2.588 -0.810 0.438 1.881
H19 1.287 0.926 -1.396 -2.736 1.916 -0.680
H20 1.205 3.006 0.395 1.085 -2.933 0.694
H21 -0.728 1.956 0.740 1.996 -2.547 -0.932
H22 2.467 -0.316 0.565 -2.700 -0.884 -0.064
H23 2.557 -2.428 1.419 -2.532 0.147 -0.345
H24 -0.430 -4.324 2.764 -11.502 -4.177 9.811
H25 1.389 -4.324 2.622 -5.392 0.289 -0.803
H26 -1.788 -2.566 1.874 -3.141 -1.455 0.784
H27 -1.728 -0.256 1.263 -2.083 1.433 -0.241

C#C/C(=C\C(C)(C)C)C1CC1

Energy above the relaxed shape: 0.500 eV

atom x y z Fx Fy Fz
C1 -0.143 -0.791 2.995 0.192 3.050 -4.715
C2 -0.101 -0.144 1.950 -0.296 -1.302 1.457
C3 -0.162 0.651 0.753 -0.718 2.426 3.001
C4 0.230 0.290 -0.429 0.905 -0.378 -3.220
C5 0.753 -1.061 -0.867 -0.160 -0.346 -0.172
C6 2.011 -1.449 -0.121 -0.361 0.137 2.166
C7 -0.302 -2.129 -0.630 -1.458 -0.362 -0.847
C8 1.082 -1.040 -2.364 0.023 1.388 0.243
C9 -0.654 2.090 1.063 -0.091 -1.256 -0.645
C10 -1.345 2.908 0.003 0.743 -0.515 -1.342
C11 -2.151 2.306 1.073 0.073 1.607 2.161
H12 -0.181 -1.331 3.825 -0.080 -1.874 2.944
H13 0.193 1.037 -1.253 -0.082 -0.437 0.780
H14 2.800 -0.735 -0.255 0.436 0.406 -0.268
H15 2.351 -2.416 -0.445 0.177 -0.448 -0.109
H16 1.826 -1.484 1.005 0.185 -0.118 -1.468
H17 -0.610 -2.216 0.404 0.273 -0.051 0.300
H18 -1.262 -1.892 -1.176 1.001 -0.146 0.294
H19 0.040 -3.113 -0.998 -0.074 0.385 0.227
H20 1.470 -1.994 -2.681 0.080 -0.311 -0.183
H21 0.186 -0.774 -2.938 0.204 -0.188 -0.018
H22 1.845 -0.251 -2.549 -0.389 -0.553 -0.034
H23 -0.069 2.635 1.795 -0.088 -0.179 -0.015
H24 -1.127 3.964 0.007 -0.200 0.069 -0.057
H25 -1.425 2.440 -0.993 0.072 0.473 0.590
H26 -2.778 1.479 0.876 -0.469 -0.639 -0.246
H27 -2.503 3.007 1.869 0.104 -0.837 -0.819